# Geometry of C(=C/[C@H]1[C@H]2CNCC[C@@H]2C[C@@H]2CCO[C@@H]21)/c1ncns1, C15H21N3OS, calculated (gas phase, Å, at the energy minimum)

41
C(=C/[C@H]1[C@H]2CNCC[C@@H]2C[C@@H]2CCO[C@@H]21)/c1ncns1
C -0.310 -1.103 -2.774
C -0.037 -1.038 -1.463
C -0.478 0.025 -0.499
C -0.645 -0.503 0.932
C -1.598 -1.696 0.993
N -1.791 -2.234 2.334
C -0.516 -2.555 2.967
C 0.466 -1.388 2.986
C 0.698 -0.839 1.582
C 1.588 0.396 1.597
C 1.820 0.990 0.209
C 2.293 2.442 0.297
C 0.975 3.218 0.458
O -0.079 2.326 0.077
C 0.509 1.192 -0.546
C -1.106 -0.185 -3.575
N -1.373 -0.444 -4.841
C -2.114 0.572 -5.351
N -2.437 1.598 -4.596
S -1.790 1.326 -3.108
H 0.081 -1.928 -3.356
H 0.586 -1.831 -1.065
H -1.449 0.418 -0.820
H -1.088 0.312 1.517
H -1.211 -2.508 0.370
H -2.571 -1.420 0.583
H -2.281 -1.550 2.900
H -0.077 -3.388 2.410
H -0.712 -2.913 3.977
H 0.061 -0.588 3.615
H 1.416 -1.697 3.431
H 1.191 -1.625 0.994
H 1.110 1.149 2.232
H 2.553 0.166 2.057
H 2.509 0.366 -0.363
H 2.976 2.610 1.128
H 2.797 2.734 -0.624
H 0.947 4.105 -0.175
H 0.792 3.522 1.488
H 0.733 1.424 -1.597
H -2.439 0.540 -6.380

Rotational constants (GHz): 0.493, 0.214, 0.170